## Computed isomers of C16H29NO2S (gas phase, 298.15 K, machine-learned potential, ±0.013 eV)

| isomer | ΔH relative to the lowest isomer listed (eV) |
| --- | --- |
| O=S(=O)(N[C@]12CCCC[C@H]1CCCC2)C1CCCCC1 | 0.000 |
| O=S(=O)(N[C@]12CCCC[C@@H]1CCCC2)C1CCCCC1 | 0.002 |